Computed proton affinities of CC(=O)OC(C)C#N (gas phase, 298.15 K, machine-learned potential, ±0.5 kcal/mol)

| ion formed | atom | proton affinity (kcal/mol) |
| --- | --- | --- |
| CC(=[OH+])OC(C)C#N | O | 188.7 |